Geometry (calculated, gas phase, Å, at the energy minimum)

**C[S@](=O)C[C@@H](F)c1cccs1, C7H9FOS2**

Rotational constants (GHz): 1.981, 0.403, 0.393

20
C[S@](=O)C[C@@H](F)c1cccs1 C7H9FOS2
H -3.3921 -0.2394 -2.9930
H 0.8705 1.2180 0.8928
C -2.8255 0.1539 -2.1641
C -2.0616 -0.6415 -1.2680
H 3.4537 1.0630 1.3547
S -1.7964 1.7726 -0.4740
C -2.7720 1.4812 -1.8492
H 4.2688 -0.4453 1.8403
H -3.2669 2.3011 -2.3410
F -1.0431 -0.0735 2.0250
H -0.5011 -1.4994 0.7148
H -1.9685 -1.7154 -1.3311
S 1.9303 -0.7090 1.8655
C 3.4668 -0.0201 1.2428
O 1.9012 -2.1352 1.4579
H 3.5815 -0.3091 0.1997
C -0.5393 -0.4105 0.7688
C 0.8654 0.1488 0.6754
H 1.2719 -0.0383 -0.3193
C -1.4438 0.0980 -0.2982

**C=C(C)CN, C4H9N**

Rotational constants (GHz): 8.765, 3.633, 2.689

14
C=C(C)CN C4H9N
H 0.6742 -1.4086 -1.9974
H -0.1656 0.5889 2.3599
H 0.3141 0.2978 -2.2877
H 1.7995 -0.1506 -1.4706
C 0.0431 -0.3195 -0.2528
H 1.1476 1.3283 0.4986
H -0.3279 1.7689 -0.3079
C 0.0971 1.0446 0.3922
C 0.7442 -0.4087 -1.5754
H -1.0762 -1.2895 1.2528
N -0.5521 1.2276 1.6778
H -1.5376 1.0122 1.6056
C -0.5726 -1.3651 0.2995
H -0.5877 -2.3264 -0.1946

**O=C(Nc1ccc2cnccc2c1)n1ccnc1, C13H10N4O**

Rotational constants (GHz): 1.634, 0.176, 0.159

28
O=C(Nc1ccc2cnccc2c1)n1ccnc1 C13H10N4O
C 5.3275 0.8936 -0.0289
H 6.3049 0.4511 -0.1023
C 3.8745 2.4420 0.1977
C -2.4525 -0.0874 -0.0768
C -3.5918 0.7415 -0.1991
C -0.3012 -1.8441 0.1615
C -1.5700 -2.3489 0.1398
H -3.4760 1.8135 -0.2783
C -4.0149 -1.9431 -0.0119
C 1.7589 1.2198 0.0255
H 3.3604 3.3753 0.3396
C -4.8376 0.1724 -0.2181
C -2.6780 -1.4776 0.0193
N 5.1633 2.2504 0.1774
H -0.9661 1.4890 -0.1180
N -5.0663 -1.1659 -0.1254
O 1.1047 2.2325 -0.0221
H -4.2011 -3.0096 0.0606
H 1.9370 -0.7883 0.2282
H -1.7350 -3.4156 0.2120
N 3.1735 1.2730 0.0217
C 4.1229 0.2702 -0.1250
N 1.2716 -0.0489 0.0944
H 3.8757 -0.7551 -0.3272
C -0.0775 -0.4447 0.0667
C -1.1335 0.4271 -0.0497
H 0.5481 -2.5104 0.2499
H -5.7215 0.7880 -0.3117